Enthalpies of homolysis, computed (isolated molecules, 298.15 K, machine-learned potential, ±0.6 kcal/mol)

CC(C)N1CCC(Cc2ccccc2)CC1=O:

{"bond": "C-C", "radicals_formed": "[CH3] + C[CH]N1CCC(Cc2ccccc2)CC1=O", "enthalpy_of_homolysis_kcal_per_mol": 83.3}
{"bond": "C-N", "radicals_formed": "C[CH]C + O=C1CC(Cc2ccccc2)CC[N]1", "enthalpy_of_homolysis_kcal_per_mol": 91.4}
{"bond": "C-C", "radicals_formed": "CC(C)N1CC[CH]CC1=O + [CH2]c1ccccc1", "enthalpy_of_homolysis_kcal_per_mol": 76.6}
{"bond": "C-C", "radicals_formed": "[CH2]C1CCN(C(C)C)C(=O)C1 + [c]1ccccc1", "enthalpy_of_homolysis_kcal_per_mol": 103.8}
{"bond": "C-H", "radicals_formed": "[CH2]C(C)N1CCC(Cc2ccccc2)CC1=O + [H]", "enthalpy_of_homolysis_kcal_per_mol": 101.2}
{"bond": "C-H", "radicals_formed": "C[C](C)N1CCC(Cc2ccccc2)CC1=O + [H]", "enthalpy_of_homolysis_kcal_per_mol": 95.9}
{"bond": "C-H", "radicals_formed": "CC(C)N1[CH]CC(Cc2ccccc2)CC1=O + [H]", "enthalpy_of_homolysis_kcal_per_mol": 90.5}
{"bond": "C-H", "radicals_formed": "CC(C)N1C[CH]C(Cc2ccccc2)CC1=O + [H]", "enthalpy_of_homolysis_kcal_per_mol": 99.8}
{"bond": "C-H", "radicals_formed": "CC(C)N1CC[C](Cc2ccccc2)CC1=O + [H]", "enthalpy_of_homolysis_kcal_per_mol": 96.7}
{"bond": "C-H", "radicals_formed": "CC(C)N1CCC([CH]c2ccccc2)CC1=O + [H]", "enthalpy_of_homolysis_kcal_per_mol": 88.9}
{"bond": "C-H", "radicals_formed": "CC(C)N1CCC(Cc2[c]cccc2)CC1=O + [H]", "enthalpy_of_homolysis_kcal_per_mol": 112.2}
{"bond": "C-H", "radicals_formed": "CC(C)N1CCC(Cc2c[c]ccc2)CC1=O + [H]", "enthalpy_of_homolysis_kcal_per_mol": 112.3}
{"bond": "C-H", "radicals_formed": "CC(C)N1CCC(Cc2cc[c]cc2)CC1=O + [H]", "enthalpy_of_homolysis_kcal_per_mol": 112.9}
{"bond": "C-H", "radicals_formed": "CC(C)N1CCC(Cc2ccccc2)[CH]C1=O + [H]", "enthalpy_of_homolysis_kcal_per_mol": 93.7}

CC(C)N1CCC(F)CC1=O:

{"bond": "C-C", "radicals_formed": "[CH3] + C[CH]N1CCC(F)CC1=O", "enthalpy_of_homolysis_kcal_per_mol": 83.6}
{"bond": "C-N", "radicals_formed": "C[CH]C + O=C1CC(F)CC[N]1", "enthalpy_of_homolysis_kcal_per_mol": 92.0}
{"bond": "C-F", "radicals_formed": "CC(C)N1CC[CH]CC1=O + [F]", "enthalpy_of_homolysis_kcal_per_mol": 113.6}
{"bond": "C-H", "radicals_formed": "[CH2]C(C)N1CCC(F)CC1=O + [H]", "enthalpy_of_homolysis_kcal_per_mol": 101.2}
{"bond": "C-H", "radicals_formed": "C[C](C)N1CCC(F)CC1=O + [H]", "enthalpy_of_homolysis_kcal_per_mol": 96.0}
{"bond": "C-H", "radicals_formed": "CC(C)N1[CH]CC(F)CC1=O + [H]", "enthalpy_of_homolysis_kcal_per_mol": 91.1}
{"bond": "C-H", "radicals_formed": "CC(C)N1C[CH]C(F)CC1=O + [H]", "enthalpy_of_homolysis_kcal_per_mol": 100.8}
{"bond": "C-H", "radicals_formed": "CC(C)N1CC[C](F)CC1=O + [H]", "enthalpy_of_homolysis_kcal_per_mol": 99.1}
{"bond": "C-H", "radicals_formed": "CC(C)N1CCC(F)[CH]C1=O + [H]", "enthalpy_of_homolysis_kcal_per_mol": 95.9}

CC(C)N1CCC(N(C)C)CC1=O:

{"bond": "C-C", "radicals_formed": "[CH3] + C[CH]N1CCC(N(C)C)CC1=O", "enthalpy_of_homolysis_kcal_per_mol": 83.8}
{"bond": "C-N", "radicals_formed": "C[CH]C + CN(C)C1CC[N]C(=O)C1", "enthalpy_of_homolysis_kcal_per_mol": 91.1}
{"bond": "C-N", "radicals_formed": "CC(C)N1CC[CH]CC1=O + C[N]C", "enthalpy_of_homolysis_kcal_per_mol": 77.4}
{"bond": "C-N", "radicals_formed": "C[N]C1CCN(C(C)C)C(=O)C1 + [CH3]", "enthalpy_of_homolysis_kcal_per_mol": 77.6}
{"bond": "C-H", "radicals_formed": "[CH2]C(C)N1CCC(N(C)C)CC1=O + [H]", "enthalpy_of_homolysis_kcal_per_mol": 101.6}
{"bond": "C-H", "radicals_formed": "C[C](C)N1CCC(N(C)C)CC1=O + [H]", "enthalpy_of_homolysis_kcal_per_mol": 96.3}
{"bond": "C-H", "radicals_formed": "CC(C)N1[CH]CC(N(C)C)CC1=O + [H]", "enthalpy_of_homolysis_kcal_per_mol": 90.9}
{"bond": "C-H", "radicals_formed": "CC(C)N1C[CH]C(N(C)C)CC1=O + [H]", "enthalpy_of_homolysis_kcal_per_mol": 99.5}
{"bond": "C-H", "radicals_formed": "CC(C)N1CC[C](N(C)C)CC1=O + [H]", "enthalpy_of_homolysis_kcal_per_mol": 91.9}
{"bond": "C-H", "radicals_formed": "[CH2]N(C)C1CCN(C(C)C)C(=O)C1 + [H]", "enthalpy_of_homolysis_kcal_per_mol": 92.5}
{"bond": "C-H", "radicals_formed": "CC(C)N1CCC(N(C)C)[CH]C1=O + [H]", "enthalpy_of_homolysis_kcal_per_mol": 96.6}

CC(C)N1CCC(N)CC1=O:

{"bond": "C-C", "radicals_formed": "[CH3] + C[CH]N1CCC(N)CC1=O", "enthalpy_of_homolysis_kcal_per_mol": 83.6}
{"bond": "C-N", "radicals_formed": "C[CH]C + NC1CC[N]C(=O)C1", "enthalpy_of_homolysis_kcal_per_mol": 91.1}
{"bond": "C-N", "radicals_formed": "CC(C)N1CC[CH]CC1=O + [NH2]", "enthalpy_of_homolysis_kcal_per_mol": 85.6}
{"bond": "C-H", "radicals_formed": "[CH2]C(C)N1CCC(N)CC1=O + [H]", "enthalpy_of_homolysis_kcal_per_mol": 101.3}
{"bond": "C-H", "radicals_formed": "C[C](C)N1CCC(N)CC1=O + [H]", "enthalpy_of_homolysis_kcal_per_mol": 96.0}
{"bond": "C-H", "radicals_formed": "CC(C)N1[CH]CC(N)CC1=O + [H]", "enthalpy_of_homolysis_kcal_per_mol": 90.5}
{"bond": "C-H", "radicals_formed": "CC(C)N1C[CH]C(N)CC1=O + [H]", "enthalpy_of_homolysis_kcal_per_mol": 100.7}
{"bond": "C-H", "radicals_formed": "CC(C)N1CC[C](N)CC1=O + [H]", "enthalpy_of_homolysis_kcal_per_mol": 91.3}
{"bond": "N-H", "radicals_formed": "CC(C)N1CCC([NH])CC1=O + [H]", "enthalpy_of_homolysis_kcal_per_mol": 100.8}
{"bond": "C-H", "radicals_formed": "CC(C)N1CCC(N)[CH]C1=O + [H]", "enthalpy_of_homolysis_kcal_per_mol": 94.7}

CC(C)N1CCC(S(C)(=O)=O)CC1=O:

{"bond": "C-C", "radicals_formed": "[CH3] + C[CH]N1CCC(S(C)(=O)=O)CC1=O", "enthalpy_of_homolysis_kcal_per_mol": 83.6}
{"bond": "C-N", "radicals_formed": "C[CH]C + CS(=O)(=O)C1CC[N]C(=O)C1", "enthalpy_of_homolysis_kcal_per_mol": 92.6}
{"bond": "C-S", "radicals_formed": "CC(C)N1CC[CH]CC1=O + C[S](=O)=O", "enthalpy_of_homolysis_kcal_per_mol": 70.3}
{"bond": "C-S", "radicals_formed": "CC(C)N1CCC([S](=O)=O)CC1=O + [CH3]", "enthalpy_of_homolysis_kcal_per_mol": 72.1}
{"bond": "C-H", "radicals_formed": "[CH2]C(C)N1CCC(S(C)(=O)=O)CC1=O + [H]", "enthalpy_of_homolysis_kcal_per_mol": 101.5}
{"bond": "C-H", "radicals_formed": "C[C](C)N1CCC(S(C)(=O)=O)CC1=O + [H]", "enthalpy_of_homolysis_kcal_per_mol": 96.6}
{"bond": "C-H", "radicals_formed": "CC(C)N1[CH]CC(S(C)(=O)=O)CC1=O + [H]", "enthalpy_of_homolysis_kcal_per_mol": 90.7}
{"bond": "C-H", "radicals_formed": "CC(C)N1C[CH]C(S(C)(=O)=O)CC1=O + [H]", "enthalpy_of_homolysis_kcal_per_mol": 97.8}
{"bond": "C-H", "radicals_formed": "CC(C)N1CC[C](S(C)(=O)=O)CC1=O + [H]", "enthalpy_of_homolysis_kcal_per_mol": 96.4}
{"bond": "C-H", "radicals_formed": "[CH2]S(=O)(=O)C1CCN(C(C)C)C(=O)C1 + [H]", "enthalpy_of_homolysis_kcal_per_mol": 104.8}
{"bond": "C-H", "radicals_formed": "CC(C)N1CCC(S(C)(=O)=O)[CH]C1=O + [H]", "enthalpy_of_homolysis_kcal_per_mol": 94.1}

CC(C)N1CCC(S)CC1=O:

{"bond": "C-C", "radicals_formed": "[CH3] + C[CH]N1CCC(S)CC1=O", "enthalpy_of_homolysis_kcal_per_mol": 83.7}
{"bond": "C-N", "radicals_formed": "C[CH]C + O=C1CC(S)CC[N]1", "enthalpy_of_homolysis_kcal_per_mol": 92.1}
{"bond": "C-S", "radicals_formed": "CC(C)N1CC[CH]CC1=O + [SH]", "enthalpy_of_homolysis_kcal_per_mol": 73.3}
{"bond": "C-H", "radicals_formed": "[CH2]C(C)N1CCC(S)CC1=O + [H]", "enthalpy_of_homolysis_kcal_per_mol": 101.7}
{"bond": "C-H", "radicals_formed": "C[C](C)N1CCC(S)CC1=O + [H]", "enthalpy_of_homolysis_kcal_per_mol": 96.2}
{"bond": "C-H", "radicals_formed": "CC(C)N1[CH]CC(S)CC1=O + [H]", "enthalpy_of_homolysis_kcal_per_mol": 90.5}
{"bond": "C-H", "radicals_formed": "CC(C)N1C[CH]C(S)CC1=O + [H]", "enthalpy_of_homolysis_kcal_per_mol": 98.4}
{"bond": "C-H", "radicals_formed": "CC(C)N1CC[C](S)CC1=O + [H]", "enthalpy_of_homolysis_kcal_per_mol": 93.2}
{"bond": "S-H", "radicals_formed": "CC(C)N1CCC([S])CC1=O + [H]", "enthalpy_of_homolysis_kcal_per_mol": 87.8}
{"bond": "C-H", "radicals_formed": "CC(C)N1CCC(S)[CH]C1=O + [H]", "enthalpy_of_homolysis_kcal_per_mol": 93.2}

CC(C)N1CCC([N+](=O)[O-])CC1=O:

{"bond": "C-C", "radicals_formed": "[CH3] + C[CH]N1CCC([N+](=O)[O-])CC1=O", "enthalpy_of_homolysis_kcal_per_mol": 84.3}
{"bond": "C-N", "radicals_formed": "C[CH]C + O=C1CC([N+](=O)[O-])CC[N]1", "enthalpy_of_homolysis_kcal_per_mol": 93.6}
{"bond": "C-H", "radicals_formed": "[CH2]C(C)N1CCC([N+](=O)[O-])CC1=O + [H]", "enthalpy_of_homolysis_kcal_per_mol": 101.3}
{"bond": "C-H", "radicals_formed": "C[C](C)N1CCC([N+](=O)[O-])CC1=O + [H]", "enthalpy_of_homolysis_kcal_per_mol": 96.4}
{"bond": "C-H", "radicals_formed": "CC(C)N1[CH]CC([N+](=O)[O-])CC1=O + [H]", "enthalpy_of_homolysis_kcal_per_mol": 90.6}
{"bond": "C-H", "radicals_formed": "CC(C)N1C[CH]C([N+](=O)[O-])CC1=O + [H]", "enthalpy_of_homolysis_kcal_per_mol": 100.3}
{"bond": "C-H", "radicals_formed": "CC(C)N1CC[C]([N+](=O)[O-])CC1=O + [H]", "enthalpy_of_homolysis_kcal_per_mol": 93.2}
{"bond": "C-H", "radicals_formed": "CC(C)N1CCC([N+](=O)[O-])[CH]C1=O + [H]", "enthalpy_of_homolysis_kcal_per_mol": 95.9}
{"bond": "C-N", "radicals_formed": "CC(C)N1CC[CH]CC1=O + O=[N+][O-]", "enthalpy_of_homolysis_kcal_per_mol": 60.7}

CC(C)N1CCC(c2ccccc2)CC1=O:

{"bond": "C-C", "radicals_formed": "[CH3] + C[CH]N1CCC(c2ccccc2)CC1=O", "enthalpy_of_homolysis_kcal_per_mol": 83.6}
{"bond": "C-N", "radicals_formed": "C[CH]C + O=C1CC(c2ccccc2)CC[N]1", "enthalpy_of_homolysis_kcal_per_mol": 91.5}
{"bond": "C-C", "radicals_formed": "CC(C)N1CC[CH]CC1=O + [c]1ccccc1", "enthalpy_of_homolysis_kcal_per_mol": 100.9}
{"bond": "C-H", "radicals_formed": "[CH2]C(C)N1CCC(c2ccccc2)CC1=O + [H]", "enthalpy_of_homolysis_kcal_per_mol": 101.4}
{"bond": "C-H", "radicals_formed": "C[C](C)N1CCC(c2ccccc2)CC1=O + [H]", "enthalpy_of_homolysis_kcal_per_mol": 95.8}
{"bond": "C-H", "radicals_formed": "CC(C)N1[CH]CC(c2ccccc2)CC1=O + [H]", "enthalpy_of_homolysis_kcal_per_mol": 90.5}
{"bond": "C-H", "radicals_formed": "CC(C)N1C[CH]C(c2ccccc2)CC1=O + [H]", "enthalpy_of_homolysis_kcal_per_mol": 99.3}
{"bond": "C-H", "radicals_formed": "CC(C)N1CC[C](c2ccccc2)CC1=O + [H]", "enthalpy_of_homolysis_kcal_per_mol": 86.4}
{"bond": "C-H", "radicals_formed": "CC(C)N1CCC(c2[c]cccc2)CC1=O + [H]", "enthalpy_of_homolysis_kcal_per_mol": 111.9}
{"bond": "C-H", "radicals_formed": "CC(C)N1CCC(c2c[c]ccc2)CC1=O + [H]", "enthalpy_of_homolysis_kcal_per_mol": 112.5}
{"bond": "C-H", "radicals_formed": "CC(C)N1CCC(c2cc[c]cc2)CC1=O + [H]", "enthalpy_of_homolysis_kcal_per_mol": 113.0}
{"bond": "C-H", "radicals_formed": "CC(C)N1CCC(c2ccccc2)[CH]C1=O + [H]", "enthalpy_of_homolysis_kcal_per_mol": 93.5}